Electron affinities of radicals, calculated (isolated molecules, 298.15 K, machine-learned potential, ±0.5 kcal/mol)

| radical | anion | electron affinity (kcal/mol) |
| --- | --- | --- |
| C=C[N]C(C=C)Cc1ccccc1 | C=C[N-]C(C=C)Cc1ccccc1 | 35.3 |
| C=C[N]C(C=C)OC | C=C[N-]C(C=C)OC | 37.8 |